**Conformers, calculated (gas phase, atoms numbered as in the SMILES, hydrogens last, ±0.004 eV)**

CSc1ccc(OC(C)=O)cc1

conformer	shape	relative energy (eV)
1	C1-S2-C3-C4 60°; C5-C6-O7-C8 -65°; C6-O7-C8-C9 179°	0.000
2	C1-S2-C3-C4 -128°; C5-C6-O7-C8 -122°; C6-O7-C8-C9 -180°	0.006
3	C1-S2-C3-C4 -61°; C5-C6-O7-C8 -93°; C6-O7-C8-C9 0°	0.171
4	C1-S2-C3-C4 -54°; C5-C6-O7-C8 92°; C6-O7-C8-C9 0°	0.175

C/C(=C\Cc1ccccc1)C(N)=O

conformer	shape	relative energy (eV)
1	C2-C3-C4-C5 116°; C3-C4-C5-C6 -67°; C1-C2-C11-N12 -156°; C2-C11-N12-H25 22°	0.000
2	C2-C3-C4-C5 118°; C3-C4-C5-C6 103°; C1-C2-C11-N12 -154°; C2-C11-N12-H25 22°	0.001
3	C2-C3-C4-C5 -119°; C3-C4-C5-C6 66°; C1-C2-C11-N12 -2°; C2-C11-N12-H25 -175°	0.027
4	C2-C3-C4-C5 -114°; C3-C4-C5-C6 79°; C1-C2-C11-N12 1°; C2-C11-N12-H25 10°	0.029
5	C2-C3-C4-C5 -94°; C3-C4-C5-C6 109°; C1-C2-C11-N12 3°; C2-C11-N12-H25 14°	0.043

O=S(=O)(NC1CCC1)c1cccnn1

conformer	shape	relative energy (eV)
1	O1-S2-N4-C5 173°; S2-N4-C5-C6 110°; O1-S2-C9-C10 -20°	0.000
2	O1-S2-N4-C5 179°; S2-N4-C5-C6 75°; O1-S2-C9-C10 98°	0.002
3	O1-S2-N4-C5 154°; S2-N4-C5-C6 -85°; O1-S2-C9-C10 -16°	0.045
4	O1-S2-N4-C5 -46°; S2-N4-C5-C6 59°; O1-S2-C9-C10 -117°	0.064